## Calculated molecules in contact (gas phase, best geometry found, against the relaxed molecules far apart, ±0.4 kJ/mol)

pair: energy gained on contact (kJ/mol) | closest contact
hydrogen sulfide (S) with chlorobenzene (Clc1ccccc1): 11 | H···C 2.78 Å
O=[N+]([O-])/C=C/F with furan (c1ccoc1): 20 | C···C 3.17 Å
CSC1C=C1 with ethylene oxide (C1CO1): 20 | H···O 2.28 Å
O=C=CCF with ethylene oxide (C1CO1): 21 | H···O 2.47 Å
NNC(N)=O with fluoroform (FC(F)F): 24 | O···H 2.20 Å
O=C([SiH3])C[SiH3] with acetaldehyde (CC=O): 24 | H···O 2.45 Å
OB(O)N1CC1 with methanethiol (CS): 26 | N···H 2.38 Å
COC(=O)O with pyrrole (c1cc[nH]c1): 27 | O···H 2.00 Å
C#CC(C)(O)O with pyrrole (c1cc[nH]c1): 31 | H···C 2.40 Å
C[SiH2]C(=O)O with uracil (O=c1cc[nH]c(=O)[nH]1): 45 | H···O 1.75 Å
NCC(F)F with OC=O: 50 | N···H 1.75 Å
formate (O=C[O-]) with glyoxal (O=CC=O): 91 | O···C 2.39 Å

15
S and Clc1ccccc1, energy gained on contact 11 kJ/mol
S -2.600 -0.221 -1.588
H -2.619 -1.409 -2.200
H -1.438 -0.487 -0.981
Cl -0.278 -1.996 2.373
C 0.197 -0.763 1.256
C -0.247 0.539 1.448
C 0.135 1.522 0.542
C 0.950 1.206 -0.540
C 1.386 -0.102 -0.717
C 1.012 -1.097 0.181
H -0.885 0.770 2.288
H -0.211 2.536 0.683
H 1.238 1.973 -1.243
H 2.017 -0.355 -1.557
H 1.343 -2.117 0.055

17
O=[N+]([O-])/C=C/F and c1ccoc1, energy gained on contact 20 kJ/mol
O 2.310 0.833 -0.345
N 1.619 0.490 -1.294
O 1.397 1.171 -2.287
C 0.996 -0.811 -1.267
C 1.176 -1.586 -0.206
F 0.611 -2.783 -0.152
H 0.404 -1.050 -2.132
H 1.769 -1.322 0.655
C -0.562 0.821 1.585
C -0.930 1.477 0.368
C -1.728 0.607 -0.298
O -1.890 -0.540 0.414
C -1.169 -0.391 1.557
H 0.070 1.201 2.368
H -0.631 2.453 0.032
H -2.245 0.652 -1.238
H -1.198 -1.220 2.240

18
CSC1C=C1 and C1CO1, energy gained on contact 20 kJ/mol
C 1.436 -2.135 1.832
S 0.610 -0.669 1.185
C -0.055 -1.368 -0.328
C 0.769 -1.455 -1.575
C -0.128 -0.523 -1.564
H 0.721 -2.939 1.992
H 1.881 -1.864 2.786
H 2.218 -2.464 1.152
H -0.830 -2.105 -0.138
H 1.574 -1.971 -2.063
H -0.624 0.328 -1.998
C -1.719 2.193 0.066
C -0.418 2.722 -0.329
O -1.390 2.360 -1.317
H -1.787 1.165 0.399
H -2.479 2.868 0.433
H -0.229 3.784 -0.252
H 0.448 2.073 -0.281